Calculated conformers of CN(c1cc[nH]n1)c1cncc(N[C@@H]2NC[C@@H]3CCC[C@H]32)n1 (gas phase, atoms numbered as in the SMILES, hydrogens last, ±0.1 kcal/mol)

conformer: shape | energy above the lowest (kcal/mol)
1: C1-N2-C3-C4 -149°; C1-N2-C8-C9 10°; C11-C12-N13-C14 -166°; C12-N13-C14-N15 -176° | 0.00
2: C1-N2-C3-C4 -144°; C1-N2-C8-C9 -164°; C11-C12-N13-C14 168°; C12-N13-C14-N15 -67° | 0.66
3: C1-N2-C3-C4 158°; C1-N2-C8-C9 151°; C11-C12-N13-C14 164°; C12-N13-C14-N15 -150° | 0.94
4: C1-N2-C3-C4 137°; C1-N2-C8-C9 169°; C11-C12-N13-C14 -22°; C12-N13-C14-N15 -68° | 1.85
5: C1-N2-C3-C4 51°; C1-N2-C8-C9 -175°; C11-C12-N13-C14 -167°; C12-N13-C14-N15 -175° | 2.06